Calculated deprotonation enthalpies (gas phase, 298.15 K, ±0.6 kcal/mol)

CC(=O)Nc1cnc(Br)nc1:

ion formed,atom,deprotonation enthalpy (kcal/mol)
CC(=O)[N-]c1cnc(Br)nc1,N,332.4
[CH2-]C(=O)Nc1cnc(Br)nc1,C,354.8

CC(=O)Nc1cnc(C#N)nc1:

ion formed,atom,deprotonation enthalpy (kcal/mol)
CC(=O)[N-]c1cnc(C#N)nc1,N,326.5
[CH2-]C(=O)Nc1cnc(C#N)nc1,C,348.9

CC(=O)Nc1cnc(C(C)(C)C)nc1:

ion formed,atom,deprotonation enthalpy (kcal/mol)
CC(=O)[N-]c1cnc(C(C)(C)C)nc1,N,338.5
[CH2-]C(=O)Nc1cnc(C(C)(C)C)nc1,C,360.0

CC(=O)Nc1cnc(C(C)=O)nc1:

ion formed,atom,deprotonation enthalpy (kcal/mol)
CC(=O)[N-]c1cnc(C(C)=O)nc1,N,331.5
[CH2-]C(=O)Nc1cnc(C(C)=O)nc1,C,353.8
[CH2-]C(=O)c1ncc(NC(C)=O)cn1,C,361.0

CC(=O)Nc1cnc(C(C)C)nc1:

ion formed,atom,deprotonation enthalpy (kcal/mol)
CC(=O)[N-]c1cnc(C(C)C)nc1,N,339.2
[CH2-]C(=O)Nc1cnc(C(C)C)nc1,C,360.7

CC(=O)Nc1cnc(C(F)(F)F)nc1:

ion formed,atom,deprotonation enthalpy (kcal/mol)
CC(=O)[N-]c1cnc(C(F)(F)F)nc1,N,329.8
[CH2-]C(=O)Nc1cnc(C(F)(F)F)nc1,C,352.0

CC(=O)Nc1cnc(C(N)=O)nc1:

ion formed,atom,deprotonation enthalpy (kcal/mol)
CC(=O)[N-]c1cnc(C(N)=O)nc1,N,331.9
[CH2-]C(=O)Nc1cnc(C(N)=O)nc1,C,353.4
CC(=O)Nc1cnc(C([NH-])=O)nc1,N,360.0

CC(=O)Nc1cnc(C)nc1:

ion formed,atom,deprotonation enthalpy (kcal/mol)
CC(=O)[N-]c1cnc(C)nc1,N,339.8
[CH2-]C(=O)Nc1cnc(C)nc1,C,361.1

CC(=O)Nc1cnc(C2CC2)nc1:

ion formed,atom,deprotonation enthalpy (kcal/mol)
CC(=O)[N-]c1cnc(C2CC2)nc1,N,339.6
[CH2-]C(=O)Nc1cnc(C2CC2)nc1,C,362.9

CC(=O)Nc1cnc(C=O)nc1:

ion formed,atom,deprotonation enthalpy (kcal/mol)
CC(=O)[N-]c1cnc(C=O)nc1,N,329.8
[CH2-]C(=O)Nc1cnc(C=O)nc1,C,351.4

CC(=O)Nc1cnc(CN)nc1:

ion formed,atom,deprotonation enthalpy (kcal/mol)
CC(=O)[N-]c1cnc(CN)nc1,N,337.3
[CH2-]C(=O)Nc1cnc(CN)nc1,C,358.8

CC(=O)Nc1cnc(Cc2ccccc2)nc1:

ion formed,atom,deprotonation enthalpy (kcal/mol)
CC(=O)[N-]c1cnc(Cc2ccccc2)nc1,N,338.0
[CH2-]C(=O)Nc1cnc(Cc2ccccc2)nc1,C,359.5